## Geometry (computed, gas phase, Å, at the energy minimum)

44
C16H23N3O2
C 0.56 0.90 3.38
C 2.05 -0.59 -0.86
H 3.22 0.25 5.12
O 0.29 -1.61 -2.97
H -2.12 0.93 2.39
H -0.36 1.60 0.84
H -1.10 1.19 -2.56
N -2.77 1.00 -4.19
C -3.68 0.80 -5.14
C -3.71 -0.36 -5.90
C 2.67 -0.62 4.75
C 2.19 0.64 1.37
N -0.96 0.30 -3.00
C 1.57 -0.53 0.61
H 1.73 -1.44 1.18
H 3.27 0.60 1.21
H -1.66 0.83 -0.03
H -0.98 -0.50 3.97
H 1.85 1.59 0.96
C -1.47 0.15 1.99
H 0.22 1.85 2.96
C 0.04 -0.51 -2.51
O 2.51 -0.58 3.36
C -0.85 0.64 0.69
C -0.44 -0.22 3.06
N -2.82 -1.34 -5.71
C -1.90 -1.15 -4.77
C 1.98 0.65 2.88
C -1.88 0.02 -4.01
H -4.46 -0.51 -6.66
H 3.25 -1.52 4.98
H 2.97 -0.06 -1.10
H -4.41 1.59 -5.29
H 1.72 -0.68 5.28
C 0.74 0.06 -1.31
H 0.61 1.06 4.45
H 2.11 -1.61 -1.24
H 0.11 -1.12 2.76
H -1.17 -1.93 -4.61
H -2.10 -0.72 1.79
H 2.61 1.47 3.28
H -0.35 -1.32 -0.04
C 0.12 -0.34 0.06
H 0.82 1.15 -1.39
SMILES: CO[C@@H]1CCCC[C@@H]2[C@H](C1)C[C@H]2C(=O)Nc1cnccn1